Reaction thermochemistry (computed, gas phase, 298.15 K, ±3 kJ/mol)

| reaction | heat of reaction (kJ/mol) | Gibbs energy of reaction (kJ/mol) |
| --- | --- | --- |
| CP(C)(=O)c1ccc(SCCl)cc1 + Cl (hydrogen chloride) ⇌ CSc1ccc(P(C)(C)=O)cc1 + ClCl (chlorine) | 107 | 104 |
| CS(=O)c1ccc(P(C)(C)=O)cc1 + O (water) ⇌ CSc1ccc(P(C)(C)=O)cc1 + OO (hydrogen peroxide) | 209 | 203 |
| CSc1ccc(P(C)(C)=O)cc1[N+](=O)[O-] + O (water) ⇌ CSc1ccc(P(C)(C)=O)cc1 + O[N+](=O)[O-] (nitric acid) | 100 | 94 |
| CSc1ccc(P(C)(C)=O)cc1Cl + Cl (hydrogen chloride) ⇌ CSc1ccc(P(C)(C)=O)cc1 + ClCl (chlorine) | 112 | 110 |